Calculated conformers of CC(=O)Oc1ccc(C(C)(C)C)o1 (isolated molecules, atoms numbered as in the SMILES, hydrogens last, machine-learned potential, ±0.4 kJ/mol):

conformer,shape,energy above the lowest (kJ/mol)
1,C1-C2-O4-C5 180°; C2-O4-C5-C6 1°; C7-C8-C9-C10 0°,0.00
2,C1-C2-O4-C5 -179°; C2-O4-C5-C6 -1°; C7-C8-C9-C10 1°,0.06
3,C1-C2-O4-C5 178°; C2-O4-C5-C6 106°; C7-C8-C9-C10 121°,0.74